## Bond dissociation enthalpies (computed, isolated molecules, 298.15 K, some bonds left out, ±1.9 kJ/mol)

### C=C(C)COOC(C)=O

| bond | radicals formed | bond dissociation enthalpy (kJ/mol) |
| --- | --- | --- |
| O-O | C=C(C)C[O] + CC([O])=O | 156.0 |
| C-O | [CH2]C(=C)C + CC(=O)O[O] | 265.8 |
| C-O | C=C(C)CO[O] + acetyl radical, C[C]=O | 330.2 |
| C-H | [CH2]C(=C)COOC(C)=O + hydrogen atom, [H] | 375.8 |
| C-H | [CH2]C(=O)OOCC(=C)C + hydrogen atom, [H] | 414.3 |
| C-C | C=[C]COOC(C)=O + methyl radical, [CH3] | 426.9 |
| C-H | [CH]=C(C)COOC(C)=O + hydrogen atom, [H] | 469.6 |

### C#CC(C)=NO

| bond | radicals formed | bond dissociation enthalpy (kJ/mol) |
| --- | --- | --- |
| N-O | C#CC(C)=[N] + hydroxyl radical, [OH] | 267.9 |
| O-H | C#CC(C)=N[O] + hydrogen atom, [H] | 355.0 |
| C-H | C#CC([CH2])=NO + hydrogen atom, [H] | 374.8 |
| C-C | C#C[C]=NO + methyl radical, [CH3] | 392.5 |
| C-C | [C]#C + C[C]=NO | 542.9 |
| C-H | [C]#CC(C)=NO + hydrogen atom, [H] | 551.6 |